Computed bonds broken and formed (isolated molecules, 298.15 K, bond dissociation enthalpies in kcal/mol, ±0.5 kcal/mol)

CSCCC(C)C=O + hydrogen chloride (Cl) -> chloromethane (CCl) + CSCCCC=O
Broken: C-C in CSCCC(C)C=O 80.7, Cl-H in hydrogen chloride (Cl) 103.0
Formed: C-Cl in chloromethane (CCl) 83.6, C-H in CSCCCC=O 91.2
ΔH = 183.7 - 174.8 = 8.9 kcal/mol